Isomers (calculated, isolated molecules, 298.15 K)

C7H7BrO (±0.8 kJ/mol):

isomer: enthalpy above the lowest of these (kJ/mol)
C#CC[C@@H](C=O)/C=C/Br: 4
C#CC[C@@H](C=O)/C=C\Br: 0

C9H18O2Si (±2 kJ/mol):

CC(=O)C/C=C\[C@@H](O)[Si](C)(C)C: 0
COC[C@@H](C=O)/C=C/[Si](C)(C)C: 68

C11H8N2 (±1 kJ/mol):

N#Cc1ccc([C@@H]2C[C@@H]2C#N)cc1: 1
N#Cc1ccc([C@@H]2C[C@H]2C#N)cc1: 0

C15H20N2O6S (±1.4 kJ/mol):

COC(=O)[C@@H]1CS[C@@H](C#N)O[C@@H]1C[C@@H]1C[C@@H]([N+](=O)[O-])[C@H](C(C)=O)C1: 0
COC(=O)[C@@H]1CS[C@@H](C#N)O[C@H]1C[C@@H]1C[C@@H]([N+](=O)[O-])[C@H](C(C)=O)C1: 1
COC(=O)[C@@H]1CS[C@@H](C#N)O[C@@H]1C[C@@H]1C[C@H](C(C)=O)[C@@H]([N+](=O)[O-])C1: 3
COC(=O)[C@@H]1CS[C@H](C#N)O[C@@H]1C[C@@H]1C[C@H](C(C)=O)[C@H]([N+](=O)[O-])C1: 12

C7H8O2 (±0.8 kJ/mol):

CC#C/C=C/C(=O)CO: 0
CC#C/C=C\C(=O)CO: 4

C11H10BClO3 (±1.1 kJ/mol):

C=C/C=C(\B(O)O)C(=O)c1ccc(Cl)cc1: 0
C=C/C=C(/B(O)O)C(=O)c1ccc(Cl)cc1: 4

C11H16N2O (±3 kJ/mol):

CC(=O)Nc1cnccc1C(C)(C)C: 22
CC(=O)Nc1cncc(C(C)(C)C)c1: 0

C8H17NO4S (±1 kJ/mol):

CS(=O)(=O)CO[C@@H]1CNCC[C@H]1CO: 0
CS(=O)(=O)CO[C@@H]1CNCC[C@@H]1CO: 24